**Tautomers (computed, gas phase, 298.15 K, machine-learned potential, ±1.7 kJ/mol)**

| tautomer A | tautomer B | ΔH (A to B) (kJ/mol) | ΔG (A to B) (kJ/mol) |
| --- | --- | --- | --- |
| CNC(=O)C(N)C1CC1 | CNC(O)C(N)=C1CC1 | 144.8 | 146.5 |
| CNC(=O)C(N)C1CC1 | CNC(O)=C(N)C1CC1 | 104.7 | 107.4 |
| CNC(=O)C(N)C1CC1 | CNC(O)C(=N)C1CC1 | 83.3 | 87.5 |
| CNC(=O)C(N)C1CC1 | CN=C(O)C(N)C1CC1 | 54.8 | 56.3 |
| CCNC(=O)NCOC | CCN=C(O)NCOC | 77.8 | 79.5 |
| CCNC(=O)NCOC | CCNC(O)=NCOC | 59.8 | 61.0 |
| CC(O)(C#N)CC(=O)O | CC(O)(C#N)C=C(O)O | 102.9 | 102.1 |
| O=c1cc(O)cc[nH]1 | O=c1cc[nH]c(O)c1 | 37.9 | 36.8 |
| O=c1cc(O)cc[nH]1 | O=C1C=C(O)N=CC1 | 80.4 | 76.9 |
| O=c1cc(O)cc[nH]1 | O=C1CC(O)=CC=N1 | 91.0 | 87.9 |
| O=c1cc(O)cc[nH]1 | O=C1CC=NC(=O)C1 | 78.5 | 74.0 |
| CC(=O)Nc1cnno1 | CC(O)=Nc1cnno1 | 34.7 | 37.2 |
| CC(=O)Nc1cnno1 | C=C(O)N=c1cn[nH]o1 | 171.7 | 175.9 |
| CC(=O)Nc1cnno1 | CC(=O)N=c1cn[nH]o1 | 102.2 | 104.4 |
| CCc1cnccc1N | CCc1c[nH]ccc1=N | 60.1 | 59.5 |
| CC(F)C[N+](=O)[O-] | CC(F)C=[N+]([O-])O | 51.3 | 50.9 |
| S=CC1CC1 | SC=C1CC1 | 48.3 | 45.8 |
| COC1(F)SC1[N+](=O)[O-] | COC1(F)SC1=[N+]([O-])O | 96.5 | 92.2 |
| C#CCC(=O)CC1CO1 | C#CC=C(O)CC1CO1 | 11.0 | 11.5 |
| C#CCC(=O)CC1CO1 | C#CCC(O)=CC1CO1 | 20.8 | 22.7 |